Calculated positions (Å), relaxed positions (Å), forces (eV/Å, ±0.009) and work on the way back, half of force times distance (eV), distorted molecules. Atoms in the order of the SMILES, hydrogens last

**C#C/C=C/C=C/c1cccs1**

atom x y z x0 y0 z0 Fx Fy Fz work
C1 -1.952 -2.352 -4.691 -2.031 -2.326 -4.669 0.570 3.334 3.875 0.063
C2 -1.707 -1.521 -3.717 -1.718 -1.543 -3.802 -1.623 -5.046 -6.420 0.337
C3 -1.353 -0.563 -2.793 -1.363 -0.603 -2.798 0.295 0.341 1.828 -0.013
C4 -0.736 -0.948 -1.629 -0.703 -0.940 -1.671 0.487 -1.106 -0.990 0.024
C5 -0.323 -0.048 -0.623 -0.344 0.011 -0.651 -0.314 2.367 0.303 0.069
C6 0.361 -0.320 0.501 0.316 -0.339 0.472 -0.573 -5.188 -0.423 0.068
C7 0.684 0.484 1.591 0.709 0.551 1.540 0.381 2.702 -0.269 0.102
C8 1.392 0.180 2.704 1.387 0.202 2.684 -0.573 0.057 -0.158 0.004
C9 1.622 1.308 3.531 1.632 1.301 3.547 1.800 -1.734 2.597 0.036
C10 1.183 2.475 3.084 1.135 2.471 3.048 -1.469 1.430 -2.458 0.077
S11 0.416 2.227 1.486 0.371 2.244 1.533 0.289 -0.270 1.175 0.019
H12 -2.336 -3.042 -5.472 -2.302 -3.018 -5.425 0.629 0.955 1.201 0.050
H13 -1.667 0.466 -2.958 -1.646 0.428 -2.967 0.179 -0.127 0.056 0.004
H14 -0.430 -2.023 -1.547 -0.426 -1.976 -1.513 -0.429 1.034 0.056 0.024
H15 -0.610 1.021 -0.767 -0.628 1.046 -0.813 0.182 -0.788 -0.082 -0.010
H16 0.525 -1.500 0.681 0.590 -1.378 0.615 -0.018 2.673 -0.345 0.174
H17 1.634 -0.850 2.848 1.696 -0.813 2.887 0.451 -0.292 0.601 0.020
H18 2.170 1.185 4.490 2.150 1.228 4.491 -0.534 0.264 -0.758 0.011
H19 1.170 3.503 3.444 1.177 3.453 3.488 0.271 -0.608 0.209 0.021

Sum of the work: 1.081 eV. Energy above the relaxed shape: 1.124 eV

**Nc1ccc(C(=O)/C=C/[C@@H](O)c2ccco2)cc1**

atom x y z x0 y0 z0 Fx Fy Fz work
N1 -0.270 -6.018 0.590 -0.303 -6.000 0.550 -1.091 -1.509 -1.686 0.038
C2 0.035 -4.675 0.506 0.062 -4.663 0.590 2.956 0.834 3.005 0.171
C3 -0.355 -3.758 -0.445 -0.371 -3.776 -0.397 0.028 3.007 -1.424 -0.061
C4 0.021 -2.231 -0.450 -0.047 -2.431 -0.325 5.636 -12.959 12.659 1.895
C5 0.698 -1.959 0.779 0.709 -1.931 0.738 -0.264 3.630 -3.375 0.119
C6 1.155 -0.482 1.031 1.069 -0.498 0.887 -9.677 -10.046 -20.236 1.953
O7 1.497 -0.134 1.942 1.597 -0.093 1.912 9.435 8.448 23.433 0.293
C8 0.843 0.372 -0.051 0.776 0.436 -0.235 -1.750 6.209 -7.069 0.908
C9 0.910 1.827 -0.090 0.949 1.747 -0.066 1.498 -8.358 1.986 0.387
C10 0.838 2.700 -1.187 0.692 2.768 -1.123 -9.537 -0.389 -0.800 0.657
O11 0.474 2.163 -2.454 0.360 2.118 -2.343 1.558 -3.873 2.672 0.147
C12 -0.365 3.666 -0.700 -0.388 3.703 -0.693 0.709 0.419 -2.673 -0.010
C13 -1.323 3.654 0.198 -1.303 3.703 0.306 -3.357 -0.707 5.780 0.261
C14 -2.225 4.998 0.154 -2.096 4.882 0.124 4.920 -3.672 -2.066 0.561
C15 -1.521 5.537 -0.918 -1.602 5.502 -0.973 -4.163 1.696 0.800 0.117
O16 -0.616 4.796 -1.543 -0.555 4.801 -1.489 1.508 -0.567 0.870 0.068
C17 1.097 -2.831 1.742 1.132 -2.824 1.728 0.822 -3.073 0.502 0.000
C18 0.913 -4.208 1.640 0.820 -4.166 1.658 -3.997 4.955 -6.647 0.230
H19 0.294 -6.715 1.084 0.289 -6.625 1.069 -0.069 1.239 -0.164 0.057
H20 -0.614 -6.437 -0.282 -0.537 -6.358 -0.360 0.145 0.385 0.693 -0.006
H21 -0.985 -4.045 -1.300 -0.967 -4.145 -1.223 0.278 -0.199 0.484 0.031
H22 -0.415 -1.795 -1.078 -0.405 -1.773 -1.104 -5.610 7.193 -8.949 0.167
H23 0.477 0.041 -1.084 0.433 0.061 -1.185 0.770 -0.182 1.776 -0.108
H24 1.261 2.067 0.862 1.300 2.114 0.891 0.536 1.851 1.261 0.072
H25 1.534 3.309 -1.351 1.609 3.355 -1.262 6.364 4.621 -0.627 0.317
H26 0.131 2.716 -3.087 0.094 2.796 -2.967 -1.080 2.624 -1.492 0.035
H27 -1.454 2.851 1.143 -1.401 2.954 1.072 0.542 2.228 -3.009 0.236
H28 -3.034 5.238 0.829 -2.919 5.219 0.728 0.302 0.293 -0.393 0.034
H29 -1.898 6.445 -1.408 -1.864 6.404 -1.493 0.910 -0.421 -0.134 0.030
H30 1.718 -2.484 2.548 1.713 -2.435 2.553 -0.072 0.447 0.260 0.012
H31 1.137 -4.808 2.348 1.156 -4.845 2.433 1.749 -4.124 4.564 0.287

Sum of the work: 8.900 eV. Energy above the relaxed shape: 8.585 eV